Reaction energies (calculated, gas phase, 298.15 K, ±0.6 kcal/mol):

| reaction | reaction enthalpy (kcal/mol) |
| --- | --- |
| CCOC(=O)COC(C)=O + C ⇌ CC + COC(=O)COC(C)=O | 5.7 |
| CCOC(=O)CSC + ClCl ⇌ CSCC(=O)OCCCl + Cl | -26.6 |
| CN(C)CC(=O)OCC#N + C ⇌ CC(=O)OCC#N + CN(C)C | 1.5 |
| CN(C)CC(=O)OCC1CC1 + ClCl ⇌ CN(C)CC(=O)OCC1CC1Cl + Cl | -27.6 |
| CN(C)CC(=O)OCCN + ClCl ⇌ CN(C)CC(=O)OC(Cl)CN + Cl | -30.5 |
| CN(C)CC(=O)OCCl + O ⇌ CN(C)CC(=O)O + OCCl | -1.2 |
| CN(C)CC(=O)OCF + C ⇌ CCN(C)C + O=COCF | 8.7 |
| CN(C)CC(=O)OCO + ClCl ⇌ CN(C)C(Cl)C(=O)OCO + Cl | -29.8 |